**Isomers, calculated (gas phase, 298.15 K, machine-learned potential, ±0.2 kcal/mol)**

**C12H16O2**

| isomer | relative enthalpy (kcal/mol) |
| --- | --- |
| COOC/C=C/CCc1ccccc1 | 0.0 |
| COOC/C=C\CCc1ccccc1 | 0.6 |

**C11H12N4O**

| isomer | relative enthalpy (kcal/mol) |
| --- | --- |
| Cc1ccc(Cc2ccnnc2/C=N/O)[nH]1 | 0.0 |
| Cc1ccc(Cc2ccnnc2/C=N\O)[nH]1 | 2.8 |

**C7H9F3O3**

| isomer | relative enthalpy (kcal/mol) |
| --- | --- |
| COCCC(=O)/C=C(\O)C(F)(F)F | 0.0 |
| COCCC(=O)/C=C(/O)C(F)(F)F | 12.9 |